A relaxed molecule: calculated positions (Å); atoms in the order of the SMILES, hydrogens last

O[C@H](CC1CC1)[C@@H](O)c1ccccc1:

Positions:
O1 -1.396 1.123 -1.163
C2 -1.244 -0.154 -0.566
C3 -0.934 0.058 0.900
C4 -2.080 0.699 1.633
C5 -3.192 -0.169 2.148
C6 -2.227 0.476 3.109
C7 -0.172 -0.967 -1.295
O8 -0.594 -0.976 -2.659
C9 1.228 -0.437 -1.138
C10 2.118 -1.081 -0.279
C11 3.409 -0.597 -0.096
C12 3.826 0.538 -0.783
C13 2.948 1.182 -1.649
C14 1.656 0.700 -1.825
H15 -1.542 0.965 -2.101
H16 -2.180 -0.716 -0.661
H17 -0.708 -0.910 1.360
H18 -0.036 0.674 0.982
H19 -2.367 1.673 1.261
H20 -4.201 0.213 2.113
H21 -3.104 -1.234 1.992
H22 -1.499 -0.162 3.589
H23 -2.587 1.290 3.718
H24 -0.205 -1.984 -0.890
H25 0.128 -1.310 -3.194
H26 1.797 -1.970 0.250
H27 4.087 -1.107 0.572
H28 4.830 0.915 -0.648
H29 3.268 2.065 -2.185
H30 0.973 1.208 -2.490

Aromatic bonds: C9:C10, C9:C14, C10:C11, C11:C12, C12:C13, C13:C14